Calculated deprotonation enthalpies (gas phase, 298.15 K, ±2 kJ/mol)

**N#Cc1csc(CO)n1**

ion formed,atom,deprotonation enthalpy (kJ/mol)
N#Cc1csc(C[O-])n1,O,1463

**N#Cc1csc(N)n1**

ion formed,atom,deprotonation enthalpy (kJ/mol)
N#Cc1csc([NH-])n1,N,1423